# Enthalpies of isomers, computed (gas phase, 298.15 K, ±0.4 kcal/mol)

## C6H12N2O2

{"isomer": "NC[C@H](CC1CC1)[N+](=O)[O-]", "enthalpy_above_the_lowest_of_these_kcal_per_mol": 99.1}
{"isomer": "C/N=C(\\CCOC)C(N)=O", "enthalpy_above_the_lowest_of_these_kcal_per_mol": 29.7}
{"isomer": "CC(=O)COC(=N)CCN", "enthalpy_above_the_lowest_of_these_kcal_per_mol": 27.7}
{"isomer": "NCNC(=O)OCC1CC1", "enthalpy_above_the_lowest_of_these_kcal_per_mol": 27.1}
{"isomer": "CN(C)COC(=O)/C=C\\N", "enthalpy_above_the_lowest_of_these_kcal_per_mol": 25.8}
{"isomer": "CC(=O)OCC(=N)N(C)C", "enthalpy_above_the_lowest_of_these_kcal_per_mol": 24.5}
{"isomer": "CN(C)CC(=O)/C=C(/N)O", "enthalpy_above_the_lowest_of_these_kcal_per_mol": 22.6}
{"isomer": "NC(=O)CO[C@H]1CCCN1", "enthalpy_above_the_lowest_of_these_kcal_per_mol": 17.3}
{"isomer": "CC(=O)N/C=C(\\O)CCN", "enthalpy_above_the_lowest_of_these_kcal_per_mol": 15.6}
{"isomer": "NC[C@H]1CC(=O)N(CO)C1", "enthalpy_above_the_lowest_of_these_kcal_per_mol": 12.7}
{"isomer": "CC(=O)N[C@H]1CO[C@@H](N)C1", "enthalpy_above_the_lowest_of_these_kcal_per_mol": 12.7}
{"isomer": "CN(C)C(=O)CCC(N)=O", "enthalpy_above_the_lowest_of_these_kcal_per_mol": 0.0}

## C14H10N4OS

{"isomer": "CC(=O)c1csc(/N=N\\c2cncc3ccccc23)n1", "enthalpy_above_the_lowest_of_these_kcal_per_mol": 11.7}
{"isomer": "CC(=O)c1csc(/N=N/c2cncc3ccccc23)n1", "enthalpy_above_the_lowest_of_these_kcal_per_mol": 0.0}

## C17H28O2

{"isomer": "C[C@H]1CC[C@H](C(=O)O[C@H]2CCC[C@@H]3CCCC[C@@H]32)C1", "enthalpy_above_the_lowest_of_these_kcal_per_mol": 8.7}
{"isomer": "C[C@H]1CC[C@@H](C(=O)O[C@H]2CCC[C@H]3CCCC[C@H]32)C1", "enthalpy_above_the_lowest_of_these_kcal_per_mol": 2.9}
{"isomer": "C[C@H]1CC[C@H](C(=O)O[C@H]2CCC[C@@H]3CCCC[C@H]32)C1", "enthalpy_above_the_lowest_of_these_kcal_per_mol": 1.2}
{"isomer": "C[C@H]1CC[C@@H](C(=O)O[C@H]2CCC[C@H]3CCCC[C@@H]32)C1", "enthalpy_above_the_lowest_of_these_kcal_per_mol": 0.0}

## C6H5BrN2O

{"isomer": "O/N=C/c1cccc(Br)n1", "enthalpy_above_the_lowest_of_these_kcal_per_mol": 52.0}
{"isomer": "NC(=O)c1ncccc1Br", "enthalpy_above_the_lowest_of_these_kcal_per_mol": 6.1}
{"isomer": "NC(=O)c1cncc(Br)c1", "enthalpy_above_the_lowest_of_these_kcal_per_mol": 5.9}
{"isomer": "NC(=O)c1cc(Br)ccn1", "enthalpy_above_the_lowest_of_these_kcal_per_mol": 0.0}